Calculated bond dissociation enthalpy by substituent (isolated molecules, 298.15 K, machine-learned potential, ±0.4 kcal/mol)

substituent: molecule, product, bond dissociation enthalpy (kcal/mol)
chloro: NC(O)(Br)CCl, N[C](Br)CCl + [OH], 93.8
bromo: NC(O)(Br)CBr, N[C](Br)CBr + [OH], 91.7
vinyl: C=CCC(N)(O)Br, C=CC[C](N)Br + [OH], 97.6
isopropenyl: C=C(C)CC(N)(O)Br, C=C(C)C[C](N)Br + [OH], 95.0
cyano: N#CCC(N)(O)Br, N#CC[C](N)Br + [OH], 95.7
2-hydroxyethyl: NC(O)(Br)CCCO, N[C](Br)CCCO + [OH], 101.0
H: CC(N)(O)Br, C[C](N)Br + [OH], 97.2
4-aminophenyl: Nc1ccc(CC(N)(O)Br)cc1, N[C](Br)Cc1ccc(N)cc1 + [OH], 97.3

H: CC(S)=C=O, [CH3] + O=C=[C]S, 80.0
4-pyridyl: O=C=C(S)Cc1ccncc1, O=C=[C]S + [CH2]c1ccncc1, 68.7
dimethylamino: CN(C)CC(S)=C=O, [CH2]N(C)C + O=C=[C]S, 72.9
acetamido: CC(=O)NCC(S)=C=O, [CH2]NC(C)=O + O=C=[C]S, 74.4
carboxy: O=C=C(S)CC(=O)O, O=C=[C]S + [CH2]C(=O)O, 75.7
nitro: O=C=C(S)C[N+](=O)[O-], O=C=[C]S + [CH2][N+](=O)[O-], 79.8
4-nitrophenyl: O=C=C(S)Cc1ccc([N+](=O)[O-])cc1, O=C=[C]S + [CH2]c1ccc([N+](=O)[O-])cc1, 67.2